## Enthalpies of isomers (computed, isolated molecules, 298.15 K)

### C15H28N2O2S (±4 kJ/mol)

| isomer | enthalpy above the lowest of these (kJ/mol) |
| --- | --- |
| C1C[C@@H](NC[C@@]23CCSCC[C@@H]2CCO3)CCOCN1 | 63.1 |
| CN(CC(=O)[C@@H]1CCCNC1)[C@@]1(CCO)CCCSC1 | 20.7 |
| CS[C@@]12CCN[C@]1(NC[C@@H]1CCCOC1)C[C@H](O)CC2 | 0.0 |

### C6H9N3O3 (±0.9 kJ/mol)

| isomer | enthalpy above the lowest of these (kJ/mol) |
| --- | --- |
| CC(=O)N/C=N/C(=O)CC(N)=O | 3.8 |
| CC(=O)N/C=N\C(=O)CC(N)=O | 0.0 |

### C3H4F2N2O2 (±1.7 kJ/mol)

| isomer | enthalpy above the lowest of these (kJ/mol) |
| --- | --- |
| O=[N+]([O-])[C@@H]1C[N@@]1C(F)F | 31.4 |
| O=[N+]([O-])[C@@H]1N[C@H]1C(F)F | 22.6 |
| O=[N+]([O-])C/N=C/C(F)F | 0.0 |

### C7H7BrClN (±1.9 kJ/mol)

| isomer | enthalpy above the lowest of these (kJ/mol) |
| --- | --- |
| Clc1cccc(NCBr)c1 | 0.0 |
| NCc1cc(Cl)cc(Br)c1 | 12.9 |
| Cl[C@@H](CBr)c1ccncc1 | 14.2 |

### C11H11NO4Si (±3 kJ/mol)

| isomer | enthalpy above the lowest of these (kJ/mol) |
| --- | --- |
| O=[N+]([O-])c1ccc([SiH2]OCc2ccco2)cc1 | 2.3 |
| O=[N+]([O-])c1ccc(CO[SiH2]c2ccco2)cc1 | 0.0 |

### C8H11FN2O4S (±1.1 kJ/mol)

| isomer | enthalpy above the lowest of these (kJ/mol) |
| --- | --- |
| CO[C@@H](CCO)[C@@H](C(=O)O)c1nnc(F)s1 | 0.2 |
| CO[C@@H](CCO)[C@H](C(=O)O)c1nnc(F)s1 | 0.0 |

### C8H12O4S (±1 kJ/mol)

| isomer | enthalpy above the lowest of these (kJ/mol) |
| --- | --- |
| COC(=O)[C@@H]1C[C@H]1/C=C/S(C)(=O)=O | 0.0 |
| COC(=O)[C@@H]1C[C@@H]1/C=C\S(C)(=O)=O | 11.9 |
| COC(=O)[C@@H]1C[C@H]1/C=C\S(C)(=O)=O | 11.8 |
| COC(=O)[C@@H]1C[C@@H]1/C=C/S(C)(=O)=O | 8.3 |

### C15H14N2O4S (±1.3 kJ/mol)

| isomer | enthalpy above the lowest of these (kJ/mol) |
| --- | --- |
| CC(=O)[C@@H]1[C@H]2SC[C@@H]2O[C@H]1C#Cc1ccc(N)cc1[N+](=O)[O-] | 89.9 |
| CC(=O)[C@@H]1[C@@H]2SC[C@H]2O[C@@H]1C#Cc1ccc(N)cc1[N+](=O)[O-] | 102.5 |
| CC(=O)[C@@H]1[C@@H]2SC[C@@H]2O[C@H]1C#Cc1ccc(N)cc1[N+](=O)[O-] | 0.0 |
| CC(=O)[C@@H]1[C@@H]2SC[C@@H]2O[C@@H]1C#Cc1ccc(N)cc1[N+](=O)[O-] | 3.2 |